Computed electron affinities of radicals (gas phase, 298.15 K, ±0.02 eV):

radical	anion	electron affinity (eV)
[NH]Cc1cnc(C(F)(F)F)nc1	[NH-]Cc1cnc(C(F)(F)F)nc1	1.730